Effects of one substituent, computed (isolated molecules, 298.15 K, from a machine-learned potential, ±0.02 eV):

Bond dissociation enthalpy:

| substituent | molecule | product | bond dissociation enthalpy (eV) |
| --- | --- | --- | --- |
| vinyl | C=CC(N)C(=O)OCO | C=C[CH]C(=O)OCO + [NH2] | 2.921 |
| amino | NC(N)C(=O)OCO | [NH2] + N[CH]C(=O)OCO | 2.976 |
| dimethylamino | CN(C)C(N)C(=O)OCO | CN(C)[CH]C(=O)OCO + [NH2] | 2.998 |
| phenyl | NC(C(=O)OCO)c1ccccc1 | [NH2] + O=C([CH]c1ccccc1)OCO | 3.027 |
| ethynyl | C#CC(N)C(=O)OCO | C#C[CH]C(=O)OCO + [NH2] | 3.042 |
| mercapto | NC(S)C(=O)OCO | [NH2] + O=C([CH]S)OCO | 3.112 |
| acetamido | CC(=O)NC(N)C(=O)OCO | CC(=O)N[CH]C(=O)OCO + [NH2] | 3.113 |
| methylthio | CSC(N)C(=O)OCO | CS[CH]C(=O)OCO + [NH2] | 3.172 |
| cyano | N#CC(N)C(=O)OCO | N#C[CH]C(=O)OCO + [NH2] | 3.239 |
| hydroxy | NC(O)C(=O)OCO | [NH2] + O=C([CH]O)OCO | 3.251 |
| cyclopropyl | NC(C(=O)OCO)C1CC1 | [NH2] + O=C([CH]C1CC1)OCO | 3.310 |
| methoxy | COC(N)C(=O)OCO | CO[CH]C(=O)OCO + [NH2] | 3.419 |
| acetyl | CC(=O)C(N)C(=O)OCO | CC(=O)[CH]C(=O)OCO + [NH2] | 3.436 |
| carbamoyl | NC(=O)C(N)C(=O)OCO | NC(=O)[CH]C(=O)OCO + [NH2] | 3.439 |
| methyl | CC(N)C(=O)OCO | C[CH]C(=O)OCO + [NH2] | 3.449 |
| carboxy | NC(C(=O)O)C(=O)OCO | [NH2] + O=C(O)[CH]C(=O)OCO | 3.458 |
| ethyl | CCC(N)C(=O)OCO | CC[CH]C(=O)OCO + [NH2] | 3.479 |
| isopropyl | CC(C)C(N)C(=O)OCO | CC(C)[CH]C(=O)OCO + [NH2] | 3.482 |
| tert-butyl | CC(C)(C)C(N)C(=O)OCO | CC(C)(C)[CH]C(=O)OCO + [NH2] | 3.487 |
| formyl | NC(C=O)C(=O)OCO | [NH2] + O=C[CH]C(=O)OCO | 3.511 |
| benzyl | NC(Cc1ccccc1)C(=O)OCO | [NH2] + O=C([CH]Cc1ccccc1)OCO | 3.512 |
| aminomethyl | NCC(N)C(=O)OCO | NC[CH]C(=O)OCO + [NH2] | 3.523 |
| methoxycarbonyl | COC(=O)C(N)C(=O)OCO | COC(=O)[CH]C(=O)OCO + [NH2] | 3.559 |
| H | NCC(=O)OCO | [NH2] + [CH2]C(=O)OCO | 3.569 |
| hydroxymethyl | NC(CO)C(=O)OCO | [NH2] + O=C([CH]CO)OCO | 3.577 |
| acetoxy | CC(=O)OC(N)C(=O)OCO | CC(=O)O[CH]C(=O)OCO + [NH2] | 3.591 |
| chloro | NC(Cl)C(=O)OCO | [NH2] + O=C([CH]Cl)OCO | 3.614 |
| bromo | NC(Br)C(=O)OCO | [NH2] + O=C([CH]Br)OCO | 3.689 |
| trifluoromethyl | NC(C(=O)OCO)C(F)(F)F | [NH2] + O=C([CH]C(F)(F)F)OCO | 3.715 |
| methylsulfonyl | CS(=O)(=O)C(N)C(=O)OCO | CS(=O)(=O)[CH]C(=O)OCO + [NH2] | 3.785 |
| fluoro | NC(F)C(=O)OCO | [NH2] + O=C([CH]F)OCO | 3.836 |
| nitro | NC(C(=O)OCO)[N+](=O)[O-] | [NH2] + O=C([CH][N+](=O)[O-])OCO | 3.885 |

Deprotonation enthalpy:

| substituent | molecule | product | deprotonation enthalpy (eV) |
| --- | --- | --- | --- |
| nitro | CC(=O)OCC(N)C[N+](=O)[O-] | CC(=O)OCC(N)[CH-][N+](=O)[O-] | 15.057 |
| formyl | CC(=O)OCC(N)CC=O | CC(=O)OCC(N)[CH-]C=O | 15.391 |
| acetyl | CC(=O)CC(N)COC(C)=O | CC(=O)[CH-]C(N)COC(C)=O | 15.509 |
| carboxy | CC(=O)OCC(N)CC(=O)O | CC(=O)OCC(N)[CH-]C(=O)O | 15.630 |
| methoxycarbonyl | COC(=O)CC(N)COC(C)=O | COC(=O)[CH-]C(N)COC(C)=O | 15.728 |
| cyano | CC(=O)OCC(N)CC#N | CC(=O)OCC(N)[CH-]C#N | 15.799 |
| carbamoyl | CC(=O)OCC(N)CC(N)=O | CC(=O)OCC(N)[CH-]C(N)=O | 15.901 |

Hydrogenation of the C=C bond with [H][H]:

| substituent | molecule | product | reaction enthalpy (eV) |
| --- | --- | --- | --- |
| nitro | O=[N+]([O-])C1C=CCCC1 | O=[N+]([O-])C1CCCCC1 | -1.302 |
| cyano | N#CC1C=CCCC1 | N#CC1CCCCC1 | -1.294 |
| fluoro | FC1C=CCCC1 | FC1CCCCC1 | -1.289 |
| methoxy | COC1C=CCCC1 | COC1CCCCC1 | -1.278 |
| phenoxy | C1=CC(Oc2ccccc2)CCC1 | c1ccc(OC2CCCCC2)cc1 | -1.272 |
| chloro | ClC1C=CCCC1 | ClC1CCCCC1 | -1.271 |
| hydroxy | OC1C=CCCC1 | OC1CCCCC1 | -1.269 |
| carboxy | O=C(O)C1C=CCCC1 | O=C(O)C1CCCCC1 | -1.249 |
| propargyl | C#CCC1C=CCCC1 | C#CCC1CCCCC1 | -1.248 |
| methoxycarbonyl | COC(=O)C1C=CCCC1 | COC(=O)C1CCCCC1 | -1.248 |
| chloromethyl | ClCC1C=CCCC1 | ClCC1CCCCC1 | -1.247 |
| mercapto | SC1C=CCCC1 | SC1CCCCC1 | -1.244 |
| cyclopropyl | C1=CC(C2CC2)CCC1 | C1CCC(C2CC2)CC1 | -1.242 |
| cyclobutyl | C1=CC(C2CCC2)CCC1 | C1CCC(C2CCC2)CC1 | -1.242 |
| formyl | O=CC1C=CCCC1 | O=CC1CCCCC1 | -1.242 |
| 2-oxopropyl | CC(=O)CC1C=CCCC1 | CC(=O)CC1CCCCC1 | -1.242 |
| benzyl | C1=CC(Cc2ccccc2)CCC1 | c1ccc(CC2CCCCC2)cc1 | -1.241 |
| methoxymethyl | COCC1C=CCCC1 | COCC1CCCCC1 | -1.239 |
| aminomethyl | NCC1C=CCCC1 | NCC1CCCCC1 | -1.233 |
| 2-hydroxyethyl | OCCC1C=CCCC1 | OCCC1CCCCC1 | -1.232 |
| 4-pyridyl | C1=CC(c2ccncc2)CCC1 | c1cc(C2CCCCC2)ccn1 | -1.232 |
| ethyl | CCC1C=CCCC1 | CCC1CCCCC1 | -1.232 |
| difluoromethyl | FC(F)C1C=CCCC1 | FC(F)C1CCCCC1 | -1.231 |
| 2-furyl | C1=CC(c2ccco2)CCC1 | c1coc(C2CCCCC2)c1 | -1.230 |
| 4-nitrophenyl | O=[N+]([O-])c1ccc(C2C=CCCC2)cc1 | O=[N+]([O-])c1ccc(C2CCCCC2)cc1 | -1.229 |
| 4-(trifluoromethyl)phenyl | FC(F)(F)c1ccc(C2C=CCCC2)cc1 | FC(F)(F)c1ccc(C2CCCCC2)cc1 | -1.228 |
| 4-methoxyphenyl | COc1ccc(C2C=CCCC2)cc1 | COc1ccc(C2CCCCC2)cc1 | -1.228 |
| 4-chlorophenyl | Clc1ccc(C2C=CCCC2)cc1 | Clc1ccc(C2CCCCC2)cc1 | -1.227 |
| 4-fluorophenyl | Fc1ccc(C2C=CCCC2)cc1 | Fc1ccc(C2CCCCC2)cc1 | -1.227 |
| 4-methylphenyl | Cc1ccc(C2C=CCCC2)cc1 | Cc1ccc(C2CCCCC2)cc1 | -1.226 |
| methylthio | CSC1C=CCCC1 | CSC1CCCCC1 | -1.223 |
| H | C1=CCCCC1 | C1CCCCC1 | -1.222 |
| carbamoyl | NC(=O)C1C=CCCC1 | NC(=O)C1CCCCC1 | -1.218 |
| dimethylphosphino | CP(C)C1C=CCCC1 | CP(C)C1CCCCC1 | -1.214 |
| hydroxymethyl | OCC1C=CCCC1 | OCC1CCCCC1 | -1.211 |
| isopropyl | CC(C)C1C=CCCC1 | CC(C)C1CCCCC1 | -1.206 |
| dimethylamino | CN(C)C1C=CCCC1 | CN(C)C1CCCCC1 | -1.206 |
| silyl | [SiH3]C1C=CCCC1 | [SiH3]C1CCCCC1 | -1.204 |
| tert-butyl | CC(C)(C)C1C=CCCC1 | CC(C)(C)C1CCCCC1 | -1.198 |
| trimethylsilyl | C[Si](C)(C)C1C=CCCC1 | C[Si](C)(C)C1CCCCC1 | -1.180 |